# Bonds broken and formed, computed (isolated molecules, 298.15 K, bond dissociation enthalpies in kJ/mol, from a machine-learned potential, ±2 kJ/mol)

N#CCC(=O)OCCN + N -> N#CCC(=O)OCN + CN
Broken: C-C in N#CCC(=O)OCCN 354, N-H in N 449
Formed: C-N in N#CCC(=O)OCN 385, C-H in CN 388
ΔH = 803 - 773 = 30 kJ/mol

N#CCC(=O)OCF + O -> O=C(O)OCF + CC#N
Broken: C-C in N#CCC(=O)OCF 343, O-H in O 496
Formed: C-O in O=C(O)OCF 468, C-H in CC#N 403
ΔH = 839 - 871 = -32 kJ/mol